**Calculated reaction energies (gas phase, 298.15 K, machine-learned potential, ±0.02 eV)**

reaction	reaction enthalpy (eV)	ΔG (eV)	log10 K
CC(=O)C=[N+]=[N-] + C (methane) -> CC=O (acetaldehyde) + CC=[N+]=[N-]	0.741	0.618	-10.4
CC(=O)C=[N+]=[N-] + O (water) -> CC(O)(O)C=[N+]=[N-]	0.143	0.639	-10.8
CC(=O)C=[N+]=[N-] + CN (methylamine) -> CN=C(C)C=[N+]=[N-] + O (water)	0.024	0.086	-1.5
CC(=O)C=[N+]=[N-] + C#N (hydrogen cyanide) -> CC(O)(C#N)C=[N+]=[N-]	-0.024	0.450	-7.6